Acidities, calculated (isolated molecules, 298.15 K, ±1.9 kJ/mol)

COCNCC(F)(F)F:

ion formed,atom,deprotonation enthalpy (kJ/mol)
COC[N-]CC(F)(F)F,N,1547

N#CCC=CCS:

ion formed,atom,deprotonation enthalpy (kJ/mol)
N#CCC=CC[S-],S,1442
N#C[CH-]C=CCS,C,1466

OB(O)C(Cl)Cl:

ion formed,atom,deprotonation enthalpy (kJ/mol)
[O-]B(O)C(Cl)Cl,O,1443

C1CCC2NCC2C1:

ion formed,atom,deprotonation enthalpy (kJ/mol)
C1CCC2[N-]CC2C1,N,1638

O=CC1CCCC1O:

ion formed,atom,deprotonation enthalpy (kJ/mol)
O=C[C-]1CCCC1O,C,1483
O=CC1CCCC1[O-],O,1525

FC=CS:

ion formed,atom,deprotonation enthalpy (kJ/mol)
FC=C[S-],S,1433

CSC(N)C(=O)OCN:

ion formed,atom,deprotonation enthalpy (kJ/mol)
CS[C-](N)C(=O)OCN,C,1515

Nc1cocc1C=O:

ion formed,atom,deprotonation enthalpy (kJ/mol)
[NH-]c1cocc1C=O,N,1511

C1CC2NCOCC2N1:

ion formed,atom,deprotonation enthalpy (kJ/mol)
C1CC2[N-]COCC2N1,N,1591
C1CC2NCOCC2[N-]1,N,1601